Isomers, calculated (isolated molecules, 298.15 K, machine-learned potential, ±0.8 kJ/mol)

C5H7NO

| isomer | enthalpy above the lowest of these (kJ/mol) |
| --- | --- |
| CO/C=C/CC#N | 0.0 |
| CO/C=C\CC#N | 3.5 |

C6H10N2O

| isomer | enthalpy above the lowest of these (kJ/mol) |
| --- | --- |
| C=C(C)[C@@H]1NC(=O)[C@@H]1N | 0.0 |
| C=C(C)[C@@H]1NC(=O)[C@H]1N | 1.8 |

C16H14N4O2

| isomer | enthalpy above the lowest of these (kJ/mol) |
| --- | --- |
| COC(=O)/C(=C/c1cccnc1)Cc1[nH]nc2cccnc12 | 0.0 |
| COC(=O)/C(=C\c1cccnc1)Cc1[nH]nc2cccnc12 | 19.1 |